# Bond lengths and angles of COC(=O)COC(=O)c1cccc(Br)c1, calculated (isolated molecules, atoms numbered as in the SMILES, hydrogens last)

bond	length (Å)
C1-O2	1.434
O2-C3	1.337
C3=O4	1.199
C3-C5	1.514
C5-O6	1.415
O6-C7	1.349
C7=O8	1.204
C7-C9	1.485
C9:C10	1.393
C10:C11	1.388
C11:C12	1.391
C12:C13	1.389
C13-Br14	1.888
C13:C15	1.386
C15:C9	1.394

angle	value (degrees)
C1-O2-C3	114.4
O2-C3-O4	125.1
O2-C3-C5	109.5
O4-C3-C5	125.4
C3-C5-O6	111.0
C5-O6-C7	114.0
O6-C7-O8	123.1
O6-C7-C9	112.3
O8-C7-C9	124.6
C7-C9-C10	117.9
C7-C9-C15	121.5
C10-C9-C15	120.6
C9-C10-C11	119.7
C10-C11-C12	120.3